## Enthalpies of homolysis (calculated, isolated molecules, 298.15 K, some bonds left out, ±2 kJ/mol)

### c1ccc2c(c1)NCN2

bond: radicals formed, enthalpy of homolysis (kJ/mol)
N-H: c1ccc2c(c1)[N]CN2 + [H], 318
C-H: [CH]1Nc2ccccc2N1 + [H], 354
C-H: [c]1ccc2c(c1)NCN2 + [H], 473
C-H: [c]1cccc2c1NCN2 + [H], 475

### O=CC1COc2n[nH]cc2C1

C-C: [CH]=O + [CH]1COc2n[nH]cc2C1, 345
C-H: O=CC1[CH]c2c[nH]nc2OC1 + [H], 370
C-H: O=C[C]1COc2n[nH]cc2C1 + [H], 372
C-H: O=[C]C1COc2n[nH]cc2C1 + [H], 375
C-H: O=CC1[CH]Oc2n[nH]cc2C1 + [H], 402
N-H: O=CC1COC2=N[N]C=C2C1 + [H], 412
C-H: O=CC1COc2n[nH][c]c2C1 + [H], 498

### CC(C)(C)c1ccc2c(C(=O)O)c[nH]c2c1

C-C: [CH3] + C[C](C)c1ccc2c(C(=O)O)c[nH]c2c1, 317
N-H: CC(C)(C)c1ccc2c(c1)[N]C=C2C(=O)O + [H], 393
C-C: C[C](C)C + O=C(O)c1c[nH]c2c[c]ccc12, 413
C-H: [CH2]C(C)(C)c1ccc2c(C(=O)O)c[nH]c2c1 + [H], 427
C-O: CC(C)(C)c1ccc2c([C]=O)c[nH]c2c1 + [OH], 455
O-H: CC(C)(C)c1ccc2c(C([O])=O)c[nH]c2c1 + [H], 458
C-H: CC(C)(C)c1[c]cc2c(C(=O)O)c[nH]c2c1 + [H], 467
C-H: CC(C)(C)c1[c]c2[nH]cc(C(=O)O)c2cc1 + [H], 470
C-H: CC(C)(C)c1c[c]c2c(C(=O)O)c[nH]c2c1 + [H], 479
C-C: CC(C)(C)c1ccc2[c]c[nH]c2c1 + O=[C]O, 489
C-H: CC(C)(C)c1ccc2c(C(=O)O)[c][nH]c2c1 + [H], 503

### C=CS(=O)(=O)CCCOC

C-S: C=C[S](=O)=O + [CH2]CCOC, 306
C-S: [CH]=C + COCCC[S](=O)=O, 333
C-O: C=CS(=O)(=O)CCC[O] + [CH3], 354
C-O: [CH2]CCS(=O)(=O)C=C + C[O], 364
C-C: [CH2]CS(=O)(=O)C=C + [CH2]OC, 364
C-C: [CH2]S(=O)(=O)C=C + [CH2]COC, 394
C-H: C=CS(=O)(=O)CC[CH]OC + [H], 399
C-H: [CH2]OCCCS(=O)(=O)C=C + [H], 404
C-H: C=CS(=O)(=O)C[CH]COC + [H], 413
C-H: C=CS(=O)(=O)[CH]CCOC + [H], 419
C-H: C=[C]S(=O)(=O)CCCOC + [H], 466
C-H: [CH]=CS(=O)(=O)CCCOC + [H], 466

### C#CCOC(=O)CON=O

N-O: C#CCOC(=O)C[O] + [N]=O, 176
C-O: C#CCOC([CH2])=O + [O]N=O, 220
C-O: C#C[CH2] + [O]C(=O)CON=O, 319
C-H: C#C[CH]OC(=O)CON=O + [H], 368
C-C: C#CCO[C]=O + [CH2]ON=O, 370
C-O: C#CC[O] + O=[C]CON=O, 418
C-C: [C]#C + [CH2]OC(=O)CON=O, 508
C-H: [C]#CCOC(=O)CON=O + [H], 560

### C=C(C=CCN)S(C)(=O)=O

C-N: [CH2]C=CC(=C)S(C)(=O)=O + [NH2], 280
C-S: C=[C]C=CCN + C[S](=O)=O, 296
C-H: C=C(C=C[CH]N)S(C)(=O)=O + [H], 301
C-S: C=C(C=CCN)[S](=O)=O + [CH3], 301
C-C: [CH]=CC(=C)S(C)(=O)=O + [CH2]N, 398
N-H: C=C(C=CC[NH])S(C)(=O)=O + [H], 418
C-H: C=C([C]=CCN)S(C)(=O)=O + [H], 423
C-H: [CH2]S(=O)(=O)C(=C)C=CCN + [H], 437
C-H: C=C(C=[C]CN)S(C)(=O)=O + [H], 457
C-H: [CH]=C(C=CCN)S(C)(=O)=O + [H], 468
C-C: C=[C]S(C)(=O)=O + [CH]=CCN, 488